**Conformers of C[C@@H]1[C@@H]2c3ncoc3N[C@H]2[C@@H](OC(F)(F)F)C[C@@]1(CO)N(C)C, computed (isolated molecules, atoms numbered as in the SMILES, hydrogens last, ±0.4 kJ/mol)**

conformer: shape | ΔE (kJ/mol)
1: C10-C11-O12-C13 -147°; C11-O12-C13-F14 -178°; C17-C18-C19-O20 62°; C18-C19-O20-H37 37°; C17-C18-N21-C22 176°; hydrogen bond O20-H···N21 2.10 Å | 0.00
2: C10-C11-O12-C13 -150°; C11-O12-C13-F14 -57°; C17-C18-C19-O20 163°; C18-C19-O20-H37 -21°; C17-C18-N21-C22 60°; hydrogen bond O20-H···N21 2.12 Å | 14.29
3: C10-C11-O12-C13 -150°; C11-O12-C13-F14 -177°; C17-C18-C19-O20 -51°; C18-C19-O20-H37 180°; C17-C18-N21-C22 -174° | 14.51